# Conformers, calculated (isolated molecules, atoms numbered as in the SMILES, hydrogens last, ±0.004 eV)

## C1CN[C@H]2CC[C@H](CO[C@H]3CCOC3)C[C@@H]2C1

{"conformer": "1", "shape": "C6-C7-C8-O9 63°; C7-C8-O9-C10 -175°; C8-O9-C10-C11 173°; C5 on C4 equatorial; C15 on C16 equatorial; N3 on C4 equatorial; C8 on C7 equatorial; C17 on C16 equatorial", "delta_e_ev": 0.000}
{"conformer": "2", "shape": "C6-C7-C8-O9 63°; C7-C8-O9-C10 -179°; C8-O9-C10-C11 74°; C5 on C4 equatorial; C15 on C16 equatorial; N3 on C4 equatorial; C8 on C7 equatorial; C17 on C16 equatorial", "delta_e_ev": 0.085}
{"conformer": "3", "shape": "C6-C7-C8-O9 174°; C7-C8-O9-C10 176°; C8-O9-C10-C11 173°; C5 on C4 equatorial; C15 on C16 equatorial; N3 on C4 equatorial; C8 on C7 equatorial; C17 on C16 equatorial", "delta_e_ev": 0.093}
{"conformer": "4", "shape": "C6-C7-C8-O9 56°; C7-C8-O9-C10 87°; C8-O9-C10-C11 166°; C5 on C4 equatorial; C15 on C16 equatorial; N3 on C4 equatorial; C8 on C7 equatorial; C17 on C16 equatorial", "delta_e_ev": 0.102}
{"conformer": "5", "shape": "C6-C7-C8-O9 -177°; C7-C8-O9-C10 -75°; C8-O9-C10-C11 175°; C5 on C4 equatorial; C15 on C16 equatorial; N3 on C4 equatorial; C8 on C7 equatorial; C17 on C16 equatorial", "delta_e_ev": 0.106}

## C1CN[C@H]2CC[C@H](CO[C@@H]3CCOC3)C[C@@H]2C1

{"conformer": "1", "shape": "C6-C7-C8-O9 173°; C7-C8-O9-C10 176°; C8-O9-C10-C11 -82°; C5 on C4 equatorial; C15 on C16 equatorial; N3 on C4 equatorial; C8 on C7 equatorial; C17 on C16 equatorial", "delta_e_ev": 0.000}
{"conformer": "2", "shape": "C6-C7-C8-O9 58°; C7-C8-O9-C10 180°; C8-O9-C10-C11 -82°; C5 on C4 equatorial; C15 on C16 equatorial; N3 on C4 equatorial; C8 on C7 equatorial; C17 on C16 equatorial", "delta_e_ev": 0.004}
{"conformer": "3", "shape": "C6-C7-C8-O9 61°; C7-C8-O9-C10 -177°; C8-O9-C10-C11 -169°; C5 on C4 equatorial; C15 on C16 equatorial; N3 on C4 equatorial; C8 on C7 equatorial; C17 on C16 equatorial", "delta_e_ev": 0.047}
{"conformer": "4", "shape": "C6-C7-C8-O9 -176°; C7-C8-O9-C10 -73°; C8-O9-C10-C11 -72°; C5 on C4 equatorial; C15 on C16 equatorial; N3 on C4 equatorial; C8 on C7 equatorial; C17 on C16 equatorial", "delta_e_ev": 0.113}
{"conformer": "5", "shape": "C6-C7-C8-O9 178°; C7-C8-O9-C10 -84°; C8-O9-C10-C11 -80°; C5 on C4 equatorial; C15 on C16 equatorial; N3 on C4 equatorial; C8 on C7 equatorial; C17 on C16 equatorial", "delta_e_ev": 0.118}

## C1CN[C@H]2CC[C@@H]2NC1

{"conformer": "1", "shape": "differs in other angles", "delta_e_ev": 0.000}
{"conformer": "2", "shape": "differs in other angles", "delta_e_ev": 0.029}
{"conformer": "3", "shape": "differs in other angles", "delta_e_ev": 0.205}

## C1CN[C@H]2CC[C@H]3NCNC[C@@H]3C[C@H]2C1

{"conformer": "1", "shape": "C5 on C4 equatorial; C13 on C14 axial; C6 on C7 equatorial; C13 on C12 equatorial", "delta_e_ev": 0.000}
{"conformer": "2", "shape": "C5 on C4 axial; C13 on C14 equatorial; C6 on C7 equatorial; C13 on C12 equatorial", "delta_e_ev": 0.292}

## C1CN[C@H]2CC[C@H]3NCNC[C@@H]3C[C@@H]2C1

{"conformer": "1", "shape": "differs in other angles", "delta_e_ev": 0.000}
{"conformer": "2", "shape": "differs in other angles", "delta_e_ev": 0.046}
{"conformer": "3", "shape": "differs in other angles", "delta_e_ev": 0.111}
{"conformer": "4", "shape": "differs in other angles", "delta_e_ev": 0.140}
{"conformer": "5", "shape": "C5 on C4 equatorial; C13 on C14 equatorial; C6 on C7 equatorial; C13 on C12 equatorial", "delta_e_ev": 0.239}

## C1CN[C@H]2CC[C@@H]3NCNC[C@H]3C[C@H]2C1

{"conformer": "1", "shape": "C5 on C4 axial; C13 on C14 equatorial; C6 on C7 equatorial; C13 on C12 equatorial", "delta_e_ev": 0.000}
{"conformer": "2", "shape": "differs in other angles", "delta_e_ev": 0.261}
{"conformer": "3", "shape": "differs in other angles", "delta_e_ev": 0.334}